Vibrations (computed, gas phase, harmonic)

**Nc1ccc(CC(=O)/C=C/OC(F)(F)F)cc1, C11H10F3NO2**

Frequencies (harmonic, cm-1): 14, 19, 26, 60, 62, 88, 113, 145, 233, 238, 273, 284, 288, 357, 398, 415, 416, 442, 456, 484, 519, 577, 616, 625, 639, 654, 691, 695, 740, 795, 831, 841, 850, 871, 878, 936, 952, 960, 967, 975, 1034, 1086, 1110, 1145, 1184, 1201, 1221, 1225, 1227, 1252, 1302, 1309, 1320, 1339, 1348, 1357, 1365, 1470, 1474, 1559, 1632, 1658, 1676, 1692, 1758, 3046, 3114, 3166, 3167, 3182, 3184, 3205, 3215, 3569, 3672
Zero-point energy: 519.7 kJ/mol
Entropy at 298.15 K (vibrations below 60 cm^-1 counted as 60): 537.6 J/(mol K)
Rotational constants (GHz): 0.785, 0.187, 0.167

**CC(C)c1ccc(S(C)(=O)=O)cc1, C10H14O2S**

Frequencies (harmonic, cm-1): 27, 46, 64, 132, 142, 206, 221, 232, 247, 261, 273, 319, 346, 386, 410, 422, 484, 503, 540, 570, 632, 644, 740, 768, 800, 857, 858, 914, 934, 974, 975, 975, 982, 996, 1037, 1074, 1119, 1126, 1140, 1177, 1190, 1204, 1246, 1313, 1329, 1351, 1352, 1374, 1381, 1404, 1422, 1444, 1460, 1462, 1493, 1498, 1510, 1513, 1535, 1619, 1648, 3034, 3036, 3040, 3060, 3108, 3113, 3118, 3121, 3166, 3176, 3180, 3182, 3207, 3208
Zero-point energy: 586.5 kJ/mol
Entropy at 298.15 K (vibrations below 60 cm^-1 counted as 60): 478.6 J/(mol K)
Rotational constants (GHz): 1.934, 0.333, 0.324

**C[C@]1(F)OC[C@H]([N+](=O)[O-])C[C@H]1OC(F)(F)F, C7H9F4NO4**

Frequencies (harmonic, cm-1): 36, 44, 57, 65, 92, 168, 175, 217, 219, 253, 276, 325, 337, 372, 398, 437, 470, 494, 515, 572, 593, 602, 632, 636, 683, 688, 779, 845, 866, 895, 913, 917, 950, 963, 1019, 1088, 1104, 1113, 1160, 1178, 1193, 1210, 1251, 1271, 1286, 1297, 1324, 1334, 1362, 1365, 1395, 1399, 1419, 1432, 1439, 1481, 1496, 1496, 1509, 1615, 3070, 3073, 3075, 3110, 3116, 3140, 3159, 3160, 3169
Zero-point energy: 471.3 kJ/mol
Entropy at 298.15 K (vibrations below 60 cm^-1 counted as 60): 504.0 J/(mol K)
Rotational constants (GHz): 0.820, 0.392, 0.316

**N[C@](O)(CCc1ccccc1)c1ccc(Cl)cc1, C15H16ClNO**

Frequencies (harmonic, cm-1): 20, 21, 43, 51, 82, 109, 157, 178, 233, 252, 275, 302, 317, 336, 358, 375, 396, 411, 422, 473, 483, 497, 533, 559, 611, 629, 640, 645, 712, 741, 759, 772, 783, 833, 844, 852, 859, 860, 922, 937, 979, 987, 996, 1004, 1016, 1019, 1034, 1050, 1065, 1074, 1109, 1116, 1120, 1136, 1170, 1176, 1195, 1198, 1201, 1236, 1263, 1304, 1314, 1325, 1334, 1340, 1364, 1396, 1417, 1426, 1477, 1488, 1507, 1527, 1533, 1617, 1633, 1643, 1654, 1657, 3033, 3050, 3088, 3109, 3166, 3168, 3184, 3193, 3200, 3201, 3206, 3214, 3215, 3496, 3590, 3815
Zero-point energy: 731.5 kJ/mol
Entropy at 298.15 K (vibrations below 60 cm^-1 counted as 60): 542.4 J/(mol K)
Rotational constants (GHz): 0.631, 0.173, 0.150